## Bonds broken and formed (computed, gas phase, 298.15 K, bond dissociation enthalpies in kJ/mol, from a machine-learned potential, ±2 kJ/mol)

C#CCC(=O)Nc1cccc(C)c1 + hydrogen bromide (Br) -> bromomethane (CBr) + C#CCC(=O)Nc1ccccc1; broken C-C in C#CCC(=O)Nc1cccc(C)c1 432.3, Br-H in hydrogen bromide (Br) 364.7; formed C-Br in bromomethane (CBr) 293.5, C-H in C#CCC(=O)Nc1ccccc1 471.2; ΔH 797.0 - 764.7 = 32.3 kJ/mol